# Enthalpies of isomers of C12H13Cl, computed (isolated molecules, 298.15 K, machine-learned potential, ±0.2 kcal/mol)

isomer: enthalpy above the lowest of these (kcal/mol)
C=C(/C=C/Cc1ccccc1)CCl: 0.0
C=C(/C=C\Cc1ccccc1)CCl: 2.9